**Computed geometry and vibrations of CP(C)CC(=O)[C@H](O)P(C)C, C7H16O2P2 (gas phase, Å, at the energy minimum)**

27
C7H16O2P2
C 2.35 0.85 2.70
P 0.77 -0.06 2.89
C 1.25 -1.65 2.09
C -0.26 0.74 1.55
C 0.32 0.59 0.18
O 1.25 1.27 -0.22
C -0.26 -0.45 -0.74
O 0.60 -0.67 -1.83
P -2.00 0.10 -1.23
C -2.30 -1.19 -2.51
C -1.54 1.50 -2.32
H 2.71 0.85 1.67
H 2.21 1.88 3.02
H 3.08 0.38 3.35
H 1.75 -1.51 1.12
H 1.94 -2.15 2.76
H 0.38 -2.29 1.96
H -0.32 1.80 1.81
H -1.26 0.31 1.60
H -0.40 -1.38 -0.18
H 1.24 0.05 -1.78
H -3.19 -0.92 -3.06
H -2.48 -2.15 -2.03
H -1.45 -1.27 -3.18
H -1.18 2.33 -1.72
H -2.43 1.83 -2.85
H -0.78 1.21 -3.04

Vibrational wavenumbers, cm⁻¹: 38, 43, 62, 92, 128, 160, 177, 195, 203, 213, 218, 233, 250, 267, 273, 308, 333, 384, 443, 504, 553, 639, 674, 698, 710, 726, 732, 781, 789, 836, 840, 870, 896, 915, 924, 945, 972, 974, 1071, 1115, 1176, 1197, 1259, 1301, 1313, 1322, 1330, 1336, 1427, 1460, 1462, 1465, 1468, 1472, 1476, 1480, 1483, 1485, 1726, 3026, 3032, 3035, 3036, 3037, 3063, 3114, 3123, 3125, 3125, 3127, 3128, 3130, 3132, 3136, 3675
Zero-point energy: 6.067 eV
Entropy at 298.15 K (vibrations below 60 cm^-1 counted as 60): 513.3 J/(mol K)
Rotational constants (GHz): 1.582, 0.435, 0.422